**Computed geometry and vibrations (gas phase, Å, at the energy minimum)**

O=C(O)CCN[N+](=O)[O-], C3H6N2O4

Harmonic vibrations (cm^-1): 38, 63, 94, 158, 235, 241, 309, 493, 537, 577, 627, 653, 688, 785, 804, 838, 895, 1005, 1061, 1096, 1145, 1191, 1234, 1287, 1328, 1358, 1415, 1439, 1451, 1461, 1518, 1655, 1808, 3043, 3068, 3119, 3153, 3554, 3767
Zero-point energy: 294.2 kJ/mol
Entropy at 298.15 K (vibrations below 60 cm^-1 counted as 60): 393.2 J/(mol K)
Rotational constants (GHz): 4.524, 0.774, 0.686

15
C3H6N2O4
H -1.883 -1.088 0.336
O -0.407 1.544 1.238
O -1.780 0.268 2.461
H 1.280 0.856 -0.017
N 1.996 0.104 -1.667
O 1.704 -0.561 -2.645
C -0.878 -0.705 0.511
H -0.334 -1.479 1.055
O 2.973 0.822 -1.544
N 1.180 0.003 -0.553
H -1.769 1.069 2.999
H -0.740 0.371 -1.356
C -0.978 0.495 1.410
H -0.168 -1.297 -1.420
C -0.195 -0.402 -0.809

O=C(O)CCOC(F)(F)F, C4H5F3O3

Harmonic vibrations (cm^-1): 24, 52, 74, 97, 144, 234, 265, 428, 440, 498, 528, 597, 626, 657, 659, 691, 819, 874, 931, 1085, 1099, 1116, 1174, 1196, 1235, 1273, 1300, 1322, 1325, 1405, 1466, 1480, 1533, 1817, 3073, 3085, 3116, 3146, 3769
Zero-point energy: 267.1 kJ/mol
Entropy at 298.15 K (vibrations below 60 cm^-1 counted as 60): 417.6 J/(mol K)
Rotational constants (GHz): 3.651, 0.519, 0.496

15
C4H5F3O3
H 0.649 0.488 -1.587
F -2.613 -0.189 1.690
H 0.167 1.017 0.813
H 0.233 -1.188 -1.310
C 2.049 -0.575 -0.403
O 2.460 -0.501 0.725
H 3.708 -1.083 -1.088
C -0.210 0.108 0.349
O -1.526 0.342 -0.178
F -3.589 0.898 0.106
H -0.248 -0.681 1.097
O 2.825 -0.925 -1.445
C 0.638 -0.297 -0.831
F -2.108 1.865 1.337
C -2.437 0.721 0.726

O=C(O)CCc1ccco1, C7H8O3

Harmonic vibrations (cm^-1): 32, 40, 70, 151, 214, 334, 355, 498, 522, 611, 618, 636, 666, 704, 746, 810, 828, 879, 900, 925, 962, 978, 1030, 1055, 1107, 1152, 1178, 1202, 1239, 1247, 1293, 1327, 1376, 1420, 1434, 1471, 1475, 1551, 1647, 1816, 3056, 3071, 3112, 3131, 3260, 3271, 3292, 3769
Zero-point energy: 373.6 kJ/mol
Entropy at 298.15 K (vibrations below 60 cm^-1 counted as 60): 399.5 J/(mol K)
Rotational constants (GHz): 2.721, 0.809, 0.764

18
C7H8O3
H 2.235 2.384 1.749
O -0.719 -0.345 -3.078
H 1.058 -1.951 0.723
C 0.236 -1.351 0.334
H 1.178 -0.691 -1.513
C 0.284 -0.001 0.949
C -0.925 -0.756 -1.811
H -0.698 -1.831 0.618
C 1.343 1.807 1.592
H 0.483 -2.295 -1.604
H -1.576 -0.047 -3.408
C -0.663 0.860 1.398
C 0.333 -1.296 -1.188
C 0.030 2.041 1.821
H -0.393 2.939 2.235
O 1.522 0.567 1.059
O -2.005 -0.707 -1.282
H -1.722 0.674 1.405

O=C(O)CCc1cccs1, C7H8O2S

Harmonic vibrations (cm^-1): 30, 40, 82, 146, 198, 315, 324, 466, 509, 533, 563, 602, 627, 658, 689, 708, 758, 813, 853, 868, 919, 954, 964, 1054, 1063, 1096, 1140, 1178, 1227, 1241, 1293, 1326, 1368, 1397, 1429, 1468, 1481, 1486, 1581, 1816, 3051, 3064, 3107, 3119, 3214, 3227, 3256, 3770
Zero-point energy: 365.3 kJ/mol
Entropy at 298.15 K (vibrations below 60 cm^-1 counted as 60): 407.7 J/(mol K)
Rotational constants (GHz): 2.262, 0.696, 0.635

18
C7H8O2S
H 1.368 1.491 -0.689
O 0.059 1.513 -2.779
C -1.882 -0.455 1.885
O -0.324 -0.651 -2.356
C 0.290 0.358 -2.125
C -1.048 -0.893 0.818
H 2.339 0.436 -1.697
C 0.226 -0.402 0.900
H -0.641 1.327 -3.418
H 1.257 -1.562 -0.541
H -1.369 -1.535 0.013
C 1.362 -0.591 -0.058
C -1.228 0.366 2.757
H -1.610 0.832 3.649
H 2.308 -0.594 0.483
S 0.401 0.604 2.287
C 1.409 0.495 -1.128
H -2.917 -0.739 1.999

O=CCC[C@@H]1CO1, C5H8O2

Harmonic vibrations (cm^-1): 65, 103, 148, 216, 266, 395, 468, 655, 727, 791, 853, 886, 932, 957, 1015, 1074, 1116, 1145, 1166, 1185, 1227, 1274, 1289, 1357, 1390, 1420, 1455, 1459, 1476, 1536, 1780, 2934, 3030, 3054, 3069, 3106, 3112, 3156, 3207
Zero-point energy: 325.9 kJ/mol
Entropy at 298.15 K (vibrations below 60 cm^-1 counted as 60): 355.8 J/(mol K)
Rotational constants (GHz): 6.062, 1.528, 1.438

15
C5H8O2
C 0.187 -1.444 -0.102
H 0.149 -1.559 0.985
H 1.494 2.367 0.637
C -0.183 1.002 0.239
H -1.240 1.031 0.000
C 0.431 2.211 0.778
H 1.676 0.095 -0.216
H -0.167 3.102 0.916
O 0.094 1.120 1.642
C -1.154 -1.833 -0.654
H 0.902 -2.195 -0.452
O -1.825 -1.131 -1.373
C 0.626 -0.037 -0.479
H -1.513 -2.837 -0.367
H 0.523 0.107 -1.555